Computed geometry (isolated molecules, Å, at the energy minimum)

**CN(C)/C=C\C(=O)OC[SiH3], C6H13NO2Si**

Rotational constants (GHz): 4.091, 0.401, 0.378

23
C6H13NO2Si
C 1.4613 0.2981 -1.3136
H -0.3183 -1.5748 4.6629
C -0.2347 -0.5527 0.3492
H 1.8415 -1.0844 0.1941
C -0.2326 2.0833 -1.3426
H -1.9804 -0.5374 2.3300
O -0.1731 -1.2012 1.5462
H -2.0667 -2.0529 1.4603
H -0.1294 2.0704 -0.2606
H -0.4018 -3.6615 3.4628
C 1.2897 1.7391 -3.2467
H 1.4760 2.8137 -3.2639
C 1.0928 -0.4294 -0.2229
H 2.4239 0.0559 -1.7515
H -1.2112 1.6786 -1.5907
C -1.4481 -1.4729 2.1476
Si -1.1191 -2.4048 3.7446
H -0.1555 3.1112 -1.6969
N 0.8516 1.3276 -1.9322
H 2.2071 1.2167 -3.5062
H -2.4191 -2.7138 4.3737
O -1.2927 -0.2168 -0.1390
H 0.5389 1.5081 -4.0048

**CN(C)/C=C/C(=O)OCc1ccco1, C10H13NO3**

Rotational constants (GHz): 1.623, 0.263, 0.258

27
C10H13NO3
H 4.4960 -0.0182 -2.1200
N 3.1221 -0.8594 -0.8175
O -0.2247 -0.5516 1.6576
H 3.5603 1.1447 -1.1740
C 3.5113 0.2020 -1.7156
H -1.8972 2.6605 1.9441
C 1.2399 0.4032 0.0336
H 1.4143 1.3052 -0.5296
C 2.0036 -0.7088 -0.0706
C -1.7222 1.6031 1.7678
H 3.1625 -2.5409 -2.0988
H 4.6636 -2.2046 -1.2192
C -4.6586 1.0714 -0.1890
H 2.8038 0.3137 -2.5439
C -4.5574 -0.2139 0.2297
O -3.6616 1.8276 0.3359
H -1.5122 1.0925 2.7031
H -2.9881 -1.1119 1.5881
H 1.7188 -1.5731 0.5171
C -2.9034 0.9974 1.1118
C 0.1115 0.3757 0.9516
C 3.5774 -2.1925 -1.1482
H 3.2725 -2.8811 -0.3645
O -0.5548 1.5570 0.9293
C -3.4080 -0.2623 1.0803
H -5.2162 -1.0219 -0.0330
H -5.3532 1.5862 -0.8262

**CN(C)COC(=O)/C=C\C(=O)O, C7H11NO4**

Rotational constants (GHz): 3.026, 0.346, 0.332

23
C7H11NO4
C 0.7299 3.2904 0.5673
O 3.1292 2.7809 0.5606
C -1.6097 -2.1781 -1.6046
O 1.9032 0.5279 0.0849
H -2.2001 -1.6613 1.0032
H -0.9479 -2.7509 1.6315
C 0.1123 2.1242 0.3255
C 2.1724 3.6835 0.7105
C -1.5995 -2.5508 0.7831
H -2.2826 -3.0229 -1.7361
H -2.2085 -1.2629 -1.5395
H 2.7537 1.8935 0.3662
N -0.7982 -2.3987 -0.4196
C 0.7120 0.7896 0.1082
H 0.8807 -1.4807 -1.1872
O 2.4187 4.8370 0.9626
C 0.2754 -1.5108 -0.2854
H -0.9649 -2.1120 -2.4790
H 0.8899 -1.7572 0.5758
H 0.0969 4.1570 0.7006
H -0.9679 2.1266 0.2807
H -2.2704 -3.3981 0.6569
O -0.2245 -0.1263 -0.0661